Computed torsional energies (gas phase, the rest relaxed at each angle, atoms numbered as in the SMILES, hydrogens last, from a machine-learned potential, ±0.4 kJ/mol):

NC(=O)c1cc[nH]c(=O)c1:

N1-C2-C4-C5 angle (degrees)	energy (kJ/mol)
0	8
60	12
120	7
180	1
240	7
300	12

O=C=Cc1ccc(Cl)cc1:

C2-C3-C4-C5 angle (degrees)	energy (kJ/mol)
0	0
60	9
120	10
180	0
240	10
300	9

C#CC[C@@H]1C=C(c2ccc(Cl)cc2)C1:

C2-C3-C4-C5 angle (degrees)	energy (kJ/mol)
0	17
60	2
120	18
180	1
240	16
300	1

CS(=O)(=O)CC(=O)Br:

S2-C5-C6-O7 angle (degrees)	energy (kJ/mol)
0	2
60	1
120	6
180	19
240	6
300	1

C=C(C)[Si](C)(C)C:

C1-C2-Si4-C5 angle (degrees)	energy (kJ/mol)
0	0
60	6
120	0
180	6
240	0
300	6